# Bond dissociation enthalpies of 2-carboxymethylpyridine, O=C(O)Cc1ccccn1 (calculated, gas phase, 298.15 K, ±2 kJ/mol)

bond: radicals formed | bond dissociation enthalpy (kJ/mol)
- C-O: O=[C]Cc1ccccn1 + hydroxyl radical, [OH] | 462.4
- C-C: O=[C]O + [CH2]c1ccccn1 | 344.9
- C-C: [CH2]C(=O)O + [c]1ccccn1 | 402.2
- O-H: [O]C(=O)Cc1ccccn1 + hydrogen atom, [H] | 464.5
- C-H: O=C(O)[CH]c1ccccn1 + hydrogen atom, [H] | 358.9
- C-H: O=C(O)Cc1[c]cccn1 + hydrogen atom, [H] | 476.9
- C-H: O=C(O)Cc1c[c]ccn1 + hydrogen atom, [H] | 470.8
- C-H: O=C(O)Cc1cc[c]cn1 + hydrogen atom, [H] | 478.9
- C-H: O=C(O)Cc1ccc[c]n1 + hydrogen atom, [H] | 456.2